Deprotonation enthalpies (computed, gas phase, 298.15 K, ±0.5 kcal/mol)

CS(=O)(=O)C1CCCC(C=O)C1:

| ion formed | atom | deprotonation enthalpy (kcal/mol) |
| --- | --- | --- |
| CS(=O)(=O)C1CCC[C-](C=O)C1 | C | 352.0 |
| [CH2-]S(=O)(=O)C1CCCC(C=O)C1 | C | 362.2 |
| CS(=O)(=O)[C-]1CCCC(C=O)C1 | C | 363.3 |

CS(=O)(=O)C1CCCC(CO)C1:

| ion formed | atom | deprotonation enthalpy (kcal/mol) |
| --- | --- | --- |
| CS(=O)(=O)C1CCCC(C[O-])C1 | O | 361.9 |
| [CH2-]S(=O)(=O)C1CCCC(CO)C1 | C | 365.7 |
| CS(=O)(=O)[C-]1CCCC(CO)C1 | C | 367.0 |

CS(=O)(=O)C1CCCC(F)C1:

| ion formed | atom | deprotonation enthalpy (kcal/mol) |
| --- | --- | --- |
| [CH2-]S(=O)(=O)C1CCCC(F)C1 | C | 363.0 |
| CS(=O)(=O)[C-]1CCCC(F)C1 | C | 363.8 |